**Computed electron affinities of radicals (isolated molecules, 298.15 K, ±2 kJ/mol)**

radical: anion, electron affinity (kJ/mol)
- CC(C)(C)CNC(=O)[CH]Cc1ccccc1: CC(C)(C)CNC(=O)[CH-]Cc1ccccc1, 158.8
- C=CCC(C[CH]C#N)C(C)=O: C=CCC(C[CH-]C#N)C(C)=O, 170.0
- C=CC=C(CC)C(=O)[C](C)C: C=CC=C(CC)C(=O)[C-](C)C, 171.8
- C=CC[C](CCC#N)C(C)=O: C=CC[C-](CCC#N)C(C)=O, 202.7
- [CH2]C(=O)C(CC=C)CCC#N: C=CCC(CCC#N)C([CH2-])=O, 232.2
- CC(C)(C)C[N]C(=O)CCc1ccccc1: CC(C)(C)C[N-]C(=O)CCc1ccccc1, 273.4
- [O]B(O)c1cnsc1: [O-]B(O)c1cnsc1, 343.9
- COC(=O)c1nc2ccc(C([O])=O)cc2[nH]1: COC(=O)c1nc2ccc(C(=O)[O-])cc2[nH]1, 363.7
- COC(=O)C1=Nc2ccc(C(=O)O)cc2[N]1: COC(=O)c1nc2ccc(C(=O)O)cc2[n-]1, 378.0